Computed conformers of CO[C@@H]1C=C1c1cccs1 (gas phase, atoms numbered as in the SMILES, hydrogens last, from a machine-learned potential, ±0.1 kcal/mol):

conformer: shape | relative energy (kcal/mol)
- 1: C1-O2-C3-C4 -87°; C4-C5-C6-C7 -177° | 0.00
- 2: C1-O2-C3-C4 152°; C4-C5-C6-C7 179° | 0.02
- 3: C1-O2-C3-C4 155°; C4-C5-C6-C7 -2° | 0.46
- 4: C1-O2-C3-C4 -90°; C4-C5-C6-C7 2° | 0.75